**Calculated bond strengths of COP(C)(=O)OC (gas phase, 298.15 K, ±1.8 kJ/mol)**

bond,radicals formed,bond dissociation enthalpy (kJ/mol)
C-O,methyl radical ([CH3]) + COP(C)([O])=O,374
O-P,methoxy radical (C[O]) + CO[P](C)=O,459
C-P,CO[P](=O)OC + methyl radical ([CH3]),391
C-H,[CH2]OP(C)(=O)OC + hydrogen atom ([H]),412
C-H,[CH2]P(=O)(OC)OC + hydrogen atom ([H]),433